Effects of one substituent (computed, isolated molecules, 298.15 K, ±2 kJ/mol)

**Bond dissociation enthalpy**

{"substituent": "trimethylsilyl", "molecule": "C[Si](C)(C)COC(=O)Cc1ccncc1", "product": "[CH2][Si](C)(C)C + [O]C(=O)Cc1ccncc1", "bond_dissociation_enthalpy_kj_per_mol": 359}
{"substituent": "chloro", "molecule": "O=C(Cc1ccncc1)OCCl", "product": "[O]C(=O)Cc1ccncc1 + [CH2]Cl", "bond_dissociation_enthalpy_kj_per_mol": 361}
{"substituent": "bromo", "molecule": "O=C(Cc1ccncc1)OCBr", "product": "[O]C(=O)Cc1ccncc1 + [CH2]Br", "bond_dissociation_enthalpy_kj_per_mol": 364}
{"substituent": "dimethylamino", "molecule": "CN(C)COC(=O)Cc1ccncc1", "product": "[CH2]N(C)C + [O]C(=O)Cc1ccncc1", "bond_dissociation_enthalpy_kj_per_mol": 365}
{"substituent": "H", "molecule": "COC(=O)Cc1ccncc1", "product": "[CH3] + [O]C(=O)Cc1ccncc1", "bond_dissociation_enthalpy_kj_per_mol": 369}
{"substituent": "carboxymethyl", "molecule": "O=C(O)CCOC(=O)Cc1ccncc1", "product": "[CH2]CC(=O)O + [O]C(=O)Cc1ccncc1", "bond_dissociation_enthalpy_kj_per_mol": 379}
{"substituent": "hydroxy", "molecule": "O=C(Cc1ccncc1)OCO", "product": "[O]C(=O)Cc1ccncc1 + [CH2]O", "bond_dissociation_enthalpy_kj_per_mol": 391}

**Exchange of bromine for chlorine with Cl**

{"substituent": "phenoxy", "molecule": "CC(Br)Oc1ccccc1", "product": "CC(Cl)Oc1ccccc1 + Br", "reaction_enthalpy_kj_per_mol": 6}
{"substituent": "carbamoyl", "molecule": "CC(Br)C(N)=O", "product": "CC(Cl)C(N)=O + Br", "reaction_enthalpy_kj_per_mol": 6}
{"substituent": "2-oxopropyl", "molecule": "CC(=O)CC(C)Br", "product": "CC(=O)CC(C)Cl + Br", "reaction_enthalpy_kj_per_mol": 8}
{"substituent": "ethyl", "molecule": "CCC(C)Br", "product": "CCC(C)Cl + Br", "reaction_enthalpy_kj_per_mol": 8}
{"substituent": "difluoromethyl", "molecule": "CC(Br)C(F)F", "product": "CC(Cl)C(F)F + Br", "reaction_enthalpy_kj_per_mol": 8}
{"substituent": "cyclopropyl", "molecule": "CC(Br)C1CC1", "product": "CC(Cl)C1CC1 + Br", "reaction_enthalpy_kj_per_mol": 9}
{"substituent": "isopropenyl", "molecule": "C=C(C)C(C)Br", "product": "C=C(C)C(C)Cl + Br", "reaction_enthalpy_kj_per_mol": 9}
{"substituent": "dimethylphosphino", "molecule": "CC(Br)P(C)C", "product": "CC(Cl)P(C)C + Br", "reaction_enthalpy_kj_per_mol": 10}